Reaction enthalpies from bond strengths (computed, gas phase, 298.15 K, bond dissociation enthalpies in kcal/mol, ±0.4 kcal/mol)

CC(C)CON=O + methane, C → methyl nitrite, CON=O + isobutane, CC(C)C
Broken: O-C in CC(C)CON=O 60.8, C-H in methane, C 104.7
Formed: O-C in methyl nitrite, CON=O 57.7, C-H in isobutane, CC(C)C 101.8
ΔH = 165.5 - 159.5 = 6.0 kcal/mol

aminocyclopropane, NC1CC1 + hydrogen fluoride, F → fluorocyclopropane, FC1CC1 + ammonia, N
Broken: C-N in aminocyclopropane, NC1CC1 95.6, F-H in hydrogen fluoride, F 136.3
Formed: C-F in fluorocyclopropane, FC1CC1 119.8, N-H in ammonia, N 107.2
ΔH = 231.9 - 227.0 = 4.9 kcal/mol